Conformers (calculated, gas phase, atoms numbered as in the SMILES, hydrogens last, ±0.1 kcal/mol):

**CC(C)COC(=O)c1cccc(F)c1**

conformer	shape	energy above the lowest (kcal/mol)
1	C1-C2-C4-O5 179°; C2-C4-O5-C6 -84°; C4-O5-C6-O7 -2°; O5-C6-C8-C9 179°	0.00
2	C1-C2-C4-O5 176°; C2-C4-O5-C6 179°; C4-O5-C6-O7 0°; O5-C6-C8-C9 -180°	0.03
3	C1-C2-C4-O5 63°; C2-C4-O5-C6 180°; C4-O5-C6-O7 0°; O5-C6-C8-C9 -180°	0.27
4	C1-C2-C4-O5 63°; C2-C4-O5-C6 -106°; C4-O5-C6-O7 -1°; O5-C6-C8-C9 -3°	0.55
5	C1-C2-C4-O5 64°; C2-C4-O5-C6 -105°; C4-O5-C6-O7 -1°; O5-C6-C8-C9 178°	0.65

**CC(C)c1cccc(C(=O)OCBr)c1**

conformer	shape	energy above the lowest (kcal/mol)
1	C1-C2-C4-C5 -115°; C7-C8-C9-O10 3°; C8-C9-O11-C12 -177°; C9-O11-C12-Br13 85°	0.00
2	C1-C2-C4-C5 -64°; C7-C8-C9-O10 177°; C8-C9-O11-C12 178°; C9-O11-C12-Br13 -85°	0.01
3	C1-C2-C4-C5 -62°; C7-C8-C9-O10 -2°; C8-C9-O11-C12 177°; C9-O11-C12-Br13 -85°	0.07
4	C1-C2-C4-C5 -118°; C7-C8-C9-O10 180°; C8-C9-O11-C12 -180°; C9-O11-C12-Br13 180°	1.75

**CC(C)c1cccc(C(=O)OCC#N)c1**

conformer	shape	energy above the lowest (kcal/mol)
1	C1-C2-C4-C5 118°; C7-C8-C9-O10 0°; C8-C9-O11-C12 180°; C9-O11-C12-C13 179°	0.00
2	C1-C2-C4-C5 118°; C7-C8-C9-O10 -180°; C8-C9-O11-C12 180°; C9-O11-C12-C13 -180°	0.01
3	C1-C2-C4-C5 -63°; C7-C8-C9-O10 180°; C8-C9-O11-C12 180°; C9-O11-C12-C13 -180°	0.08
4	C1-C2-C4-C5 -62°; C7-C8-C9-O10 1°; C8-C9-O11-C12 -180°; C9-O11-C12-C13 -180°	0.09
5	C1-C2-C4-C5 119°; C7-C8-C9-O10 -178°; C8-C9-O11-C12 -179°; C9-O11-C12-C13 79°	0.19